**Conformers (computed, isolated molecules, atoms numbered as in the SMILES, hydrogens last, ±0.1 kcal/mol)**

**CC(C)(C)[C@H]1CC[C@H]2NCCNC[C@@H]2[C@@H]1[Si](C)(C)C**

| conformer | shape | energy above the lowest (kcal/mol) |
| --- | --- | --- |
| 1 | C1-C2-C5-C6 50°; C14-C15-Si16-C17 44° | 0.00 |
| 2 | C1-C2-C5-C6 -72°; C14-C15-Si16-C17 86° | 1.91 |
| 3 | C1-C2-C5-C6 40°; C14-C15-Si16-C17 -41°; C2 on C5 axial; N9 on C8 equatorial; C13 on C14 equatorial; Si16 on C15 axial | 2.89 |
| 4 | C1-C2-C5-C6 -71°; C14-C15-Si16-C17 163° | 3.05 |

**CC(C)(C)[C@H]1CC[C@@H]2NCCNC[C@H]2[C@H]1[Si](C)(C)C**

| conformer | shape | energy above the lowest (kcal/mol) |
| --- | --- | --- |
| 1 | C1-C2-C5-C6 70°; C14-C15-Si16-C17 -144°; C2 on C5 equatorial; N9 on C8 equatorial; C13 on C14 equatorial; Si16 on C15 axial | 0.00 |
| 2 | C1-C2-C5-C6 -175°; C14-C15-Si16-C17 -50° | 7.59 |